## Calculated enthalpies of homolysis (gas phase, 298.15 K, some bonds left out, ±0.02 eV)

### OB(O)N1CCCC1

bond,radicals formed,enthalpy of homolysis (eV)
B-O,[OH] + O[B]N1CCCC1,6.318
B-N,O[B]O + C1CC[N]C1,5.073
O-H,[O]B(O)N1CCCC1 + [H],4.973
C-H,OB(O)N1C[CH]CC1 + [H],4.332
C-H,OB(O)N1[CH]CCC1 + [H],3.912

### OB(O)N1CCCSC1

bond,radicals formed,enthalpy of homolysis (eV)
B-O,[OH] + O[B]N1CCCSC1,6.244
B-N,O[B]O + C1C[N]CSC1,5.122
O-H,[O]B(O)N1CCCSC1 + [H],4.967
C-H,OB(O)N1C[CH]CSC1 + [H],4.322
C-H,OB(O)N1CC[CH]SC1 + [H],4.040
C-H,OB(O)N1[CH]SCCC1 + [H],3.933

### OB(O)Nc1nnno1

bond,radicals formed,enthalpy of homolysis (eV)
B-O,[OH] + O[B]Nc1nnno1,6.515
B-N,O[B]O + [NH]c1nnno1,5.491
O-H,[O]B(O)Nc1nnno1 + [H],5.262
N-H,OB(O)[N]c1nnno1 + [H],4.851

### OB(O)Oc1cnns1

bond,radicals formed,enthalpy of homolysis (eV)
B-O,[OH] + O[B]Oc1cnns1,6.352
O-H,[O]B(O)Oc1cnns1 + [H],5.107
C-H,OB(O)Oc1[c]nns1 + [H],5.092
C-O,[O]B(O)O + [c]1cnns1,4.698
B-O,O[B]O + [O]c1cnns1,4.608